# Isomers of C12H22O3S (calculated, gas phase, 298.15 K, ±0.7 kcal/mol)

isomer,enthalpy above the lowest of these (kcal/mol)
CC(=O)[C@@H]1CC[C@H](C(C)(C)C)[C@H]1S(C)(=O)=O,0.0
C[C@@H]1CC[C@H]2COC[C@@H](S(C)(=O)=O)[C@@H]2CC1,14.8
CO[C@@]1(CCC2CCCC2)SCO[C@H]1CO,27.7